Calculated isomers (gas phase, 298.15 K):

C12H21N5OS (±0.8 kcal/mol):

| isomer | enthalpy above the lowest of these (kcal/mol) |
| --- | --- |
| CN[C@@]12CS[C@@H](Nc3ncon3)[C@@H]1CCCCCN2 | 0.0 |
| CS[C@@H]1CN[C@@H](/N=N/c2c[nH]cn2)C[C@H]1OC(C)C | 4.6 |

C4H9ClO2S (±0.18 kcal/mol):

| isomer | enthalpy above the lowest of these (kcal/mol) |
| --- | --- |
| CO[C@@H](Cl)C[S@](C)=O | 0.0 |
| CO[C@@H](Cl)C[S@@](C)=O | 0.4 |

C6H6FNO2 (±0.2 kcal/mol):

| isomer | enthalpy above the lowest of these (kcal/mol) |
| --- | --- |
| C=C[C@@H]1C(=O)NC(=O)[C@H]1F | 0.0 |
| C=C[C@@H]1C(=O)NC(=O)[C@@H]1F | 1.5 |

C4H3F3N2O3 (±0.5 kcal/mol):

| isomer | enthalpy above the lowest of these (kcal/mol) |
| --- | --- |
| O=C1NC(=O)[C@@H](OC(F)(F)F)N1 | 0.0 |
| Oc1nc(O)c(OC(F)(F)F)[nH]1 | 30.4 |
| N#CN[C@@H](OC(F)(F)F)C(=O)O | 31.2 |
| N#C[C@@H](NOC(F)(F)F)C(=O)O | 61.6 |
| COc1noc(OC(F)(F)F)n1 | 64.7 |
| OCc1onnc1OC(F)(F)F | 79.7 |
| O=C1N[C@@H]([N+](=O)[O-])[C@@H]1C(F)(F)F | 94.2 |
| N#C[C@@H](COC(F)(F)F)[N+](=O)[O-] | 103.1 |
| O=[N+]([O-])/N=C/C=C/OC(F)(F)F | 124.1 |
| O=[N+]([O-])/C=C/C=N/OC(F)(F)F | 137.9 |

C7H10O4 (±0.5 kcal/mol):

| isomer | enthalpy above the lowest of these (kcal/mol) |
| --- | --- |
| O=C(O)[C@@H]1CC[C@@H](C(=O)O)C1 | 0.0 |
| C=CCOC(=O)CCC(=O)O | 24.4 |
| COC(=O)[C@@H]1CC[C@H]1C(=O)O | 28.7 |
| CC(=O)[C@@H]1C[C@@H](C(=O)O)[C@H]1O | 31.7 |
| COC(=O)/C=C(\C)C(=O)OC | 33.6 |
| C=CCC(=O)[C@@H](O)OC(C)=O | 39.2 |
| OCC(O)(O)Cc1ccco1 | 41.1 |
| CC(=O)[C@@H](O)C(=O)C[C@@H]1CO1 | 62.7 |

C11H12N6S (±0.3 kcal/mol):

| isomer | enthalpy above the lowest of these (kcal/mol) |
| --- | --- |
| CSc1nccnc1/C(N)=C/c1ccnc(N)n1 | 0.0 |
| CSc1nccnc1/C(N)=C\c1ccnc(N)n1 | 6.0 |

C10H17Cl (±0.2 kcal/mol):

| isomer | enthalpy above the lowest of these (kcal/mol) |
| --- | --- |
| C=C[C@@H]1[C@@H](C(C)(C)C)[C@@]1(C)Cl | 0.0 |
| C=C[C@@H]1[C@@H](C(C)(C)C)[C@]1(C)Cl | 0.6 |
| C=C[C@@H]1[C@H](C(C)(C)C)[C@]1(C)Cl | 2.8 |
| C=C[C@@H]1[C@H](C(C)(C)C)[C@@]1(C)Cl | 3.7 |

C5H6FNO3 (±0.2 kcal/mol):

| isomer | enthalpy above the lowest of these (kcal/mol) |
| --- | --- |
| NC(=O)/C(O)=C/C(=O)CF | 0.0 |
| NC(=O)/C(O)=C\C(=O)CF | 3.0 |